# Bond lengths and angles, calculated (gas phase, atoms numbered as in the SMILES, hydrogens last)

## COc1cn(/C=C(/SC)[C@@H]2CCCNCN2)cc1B(O)O

bond,length (Å)
C1-O2,1.416
O2-C3,1.361
C3:C4,1.369
C4:N5,1.394
N5-C6,1.396
C6=C7,1.346
C7-S8,1.773
S8-C9,1.809
C7-C10,1.512
C10-C11,1.544
C11-C12,1.527
C12-C13,1.530
C13-N14,1.454
N14-C15,1.448
C15-N16,1.460
N5:C17,1.370
C17:C18,1.375
C18-B19,1.545
B19-O20,1.365
B19-O21,1.365
C18:C3,1.430
N16-C10,1.464

angle,value (degrees)
C1-O2-C3,114.2
O2-C3-C4,128.7
O2-C3-C18,121.3
C4-C3-C18,110.0
C3-C4-N5,106.1
C4-N5-C6,127.4
C4-N5-C17,109.2
C6-N5-C17,123.4
N5-C6-C7,127.0
C6-C7-S8,114.2
C6-C7-C10,124.0
S8-C7-C10,121.2
C7-S8-C9,104.4
C7-C10-C11,113.5

## C=C(CO/C=C\C(C)C)[S@@](C)=O

bond,length (Å)
C1=C2,1.332
C2-C3,1.500
C3-O4,1.423
O4-C5,1.366
C5=C6,1.332
C6-C7,1.499
C7-C8,1.528
C7-C9,1.527
C2-S10,1.793
S10-C11,1.799
S10=O12,1.482

angle,value (degrees)
C1-C2-C3,124.6
C1-C2-S10,117.6
C3-C2-S10,117.6
C2-C3-O4,112.6
C3-O4-C5,114.2
O4-C5-C6,122.1
C5-C6-C7,125.6
C6-C7-C8,110.3
C6-C7-C9,110.5
C8-C7-C9,110.5
C2-S10-C11,97.9
C2-S10-O12,106.6
C11-S10-O12,106.6

## O=C(N[C@@]12CCCC[C@@H]1CCOC2)N1CCCO1

bond,length (Å)
O1=C2,1.219
C2-N3,1.351
N3-C4,1.465
C4-C5,1.530
C5-C6,1.527
C6-C7,1.524
C7-C8,1.526
C8-C9,1.529
C9-C10,1.531
C10-C11,1.516
C11-O12,1.418
O12-C13,1.412
C2-N14,1.422
N14-C15,1.456
C15-C16,1.538
C16-C17,1.533
C17-O18,1.444
C9-C4,1.543
O18-N14,1.419
C13-C4,1.534

angle,value (degrees)
O1-C2-N3,126.2
O1-C2-N14,120.0
N3-C2-N14,113.7
C2-N3-C4,125.4
N3-C4-C5,106.7
N3-C4-C9,111.3
N3-C4-C13,108.1
C5-C4-C9,111.0
C5-C4-C13,109.8
C9-C4-C13,110.0
C4-C5-C6,113.2
C5-C6-C7,111.1
C6-C7-C8,110.6
C7-C8-C9,112.7